Enthalpies of isomers, calculated (isolated molecules, 298.15 K)

C20H23N3 (±0.3 kcal/mol):

isomer: ΔH relative to the lowest isomer listed (kcal/mol)
C(=N\c1cccc2c1CCCCC2)/c1cnc2c(c1)NCCC2: 0.0
C(=N/c1cccc2c1CCCCC2)/c1cnc2c(c1)NCCC2: 3.2

C14H13FO2 (±0.7 kcal/mol):

OC(O)(Cc1ccccc1)c1ccc(F)cc1: 0.0
OC(O)(Cc1ccc(F)cc1)c1ccccc1: 0.1
O=C(O)C[C@H]1C=C[C@H](c2ccc(F)cc2)C=C1: 12.0
O=C(O)C/C=C/C=C/C=C/c1ccc(F)cc1: 22.0
Fc1ccc(COCOc2ccccc2)cc1: 24.0
C=C/C=C(\CC(C)=O)C(=O)c1ccc(F)cc1: 29.1
CC(=O)O/C=C/C=C/C=C/c1ccc(F)cc1: 29.4
C=C[C@@H](OC(=O)CC#CC)c1ccc(F)cc1: 54.2
C#CC[C@@H](C=C)OC(=O)Cc1ccc(F)cc1: 55.5

C14H29F2NO3SSi (±0.3 kcal/mol):

CN[C@@]1(C(F)F)[C@@H](OC)CC[C@@H](S(C)(=O)=O)C[C@H]1[Si](C)(C)C: 0.0
CN[C@@]1(C(F)F)[C@@H](OC)CC[C@H](S(C)(=O)=O)C[C@@H]1[Si](C)(C)C: 0.4
CN[C@@]1(C(F)F)[C@@H](OC)CC[C@@H](S(C)(=O)=O)C[C@@H]1[Si](C)(C)C: 2.0
CN[C@@]1(C(F)F)[C@H](OC)CC[C@@H](S(C)(=O)=O)C[C@@H]1[Si](C)(C)C: 2.2

C12H22Si (±0.6 kcal/mol):

C[Si](C)(C)C1=CCC[C@@H]1C1CCC1: 0.0
C[Si](C)(C)[C@@H]1CCC=C1C1CCC1: 0.4
C[Si](C)(C)[C@@H]1C=CCC[C@H]1C1CC1: 0.6
CC(C)/C=C/C=C/C=C/[Si](C)(C)C: 0.7
CC#C[C@H]1CC[C@H]([Si](C)(C)C)CC1: 3.4
C#CC[C@H]1CC[C@H]([Si](C)(C)C)CC1: 6.5
C[Si](C)(C)/C(=C/C1CCC1)C1CC1: 24.9

C15H21FN2O2S (±0.3 kcal/mol):

Cc1ncc(F)cc1NS(=O)(=O)[C@@]12CCCC[C@@H]1CCC2: 0.0
Cc1ncc(F)cc1NS(=O)(=O)[C@@]12CCCC[C@H]1CCC2: 3.8

C5H11N3O2 (±0.2 kcal/mol):

N[C@@H]1CC[C@H]([N+](=O)[O-])CN1: 0.0
N[C@@H]1CC[C@@H]([N+](=O)[O-])CN1: 0.1

C7H12O3S (±0.2 kcal/mol):

COC(=O)[C@@H]1CCC[C@@H](S)O1: 0.0
COC(=O)[C@@H]1CCC[C@H](S)O1: 1.1

C13H24O2 (±0.2 kcal/mol):

CC[C@@H]1CC[C@@H](OC(C)=O)[C@H](C(C)C)C1: 0.0
CC[C@@H]1CC[C@H](OC(C)=O)[C@H](C(C)C)C1: 0.1
CC[C@@H]1CC[C@H](OC(C)=O)[C@@H](C(C)C)C1: 1.7
CC[C@@H]1CC[C@@H](OC(C)=O)[C@@H](C(C)C)C1: 1.8